## Calculated reaction enthalpies from bond strengths (isolated molecules, 298.15 K, bond dissociation enthalpies in kcal/mol, machine-learned potential, ±0.6 kcal/mol)

O=C(O)c1ccc2ccc(CO)cc2n1 + chlorine (ClCl) -> hydrogen chloride (Cl) + O=C(O)c1ccc2cc(Cl)c(CO)cc2n1; broken H-C in O=C(O)c1ccc2ccc(CO)cc2n1 113.3, Cl-Cl in chlorine (ClCl) 57.8; formed H-Cl in hydrogen chloride (Cl) 103.0, C-Cl in O=C(O)c1ccc2cc(Cl)c(CO)cc2n1 97.1; ΔH 171.1 - 200.1 = -29.0 kcal/mol